# Reaction energies (calculated, gas phase, 298.15 K, from a machine-learned potential, ±0.04 eV)

reaction                                                                          type                                          heat of reaction (eV)  ΔG (eV)  log10 K
C=CC1CCC(C2CC2)C(OC(C)=O)C1 + hydrogen bromide (Br) ⇌ CC(=O)OC1CC(CCBr)CCC1C1CC1  addition of hydrogen bromide to the C=C bond  -0.705                 -0.242   4.1